Weakest bonds of unstable molecules, calculated (gas phase, 298.15 K, ±2 kJ/mol)

molecule	weakest bond	bond dissociation enthalpy (kJ/mol)
O=[N+]([O-])OCC1CCC1	N-O	172.7